# Conformers of OCCc1ccccc1Cc1c[nH]nn1 (computed, isolated molecules, atoms numbered as in the SMILES, hydrogens last, machine-learned potential, ±0.1 kcal/mol)

conformer: shape, relative energy (kcal/mol)
1: H16-O1-C2-C3 -60°; O1-C2-C3-C4 63°; C2-C3-C4-C5 -90°; C8-C9-C10-C11 -101°; C9-C10-C11-C12 20°, 0.00
2: H16-O1-C2-C3 -62°; O1-C2-C3-C4 63°; C2-C3-C4-C5 -81°; C8-C9-C10-C11 111°; C9-C10-C11-C12 -55°, 0.16
3: H16-O1-C2-C3 63°; O1-C2-C3-C4 180°; C2-C3-C4-C5 -91°; C8-C9-C10-C11 -106°; C9-C10-C11-C12 36°, 0.81
4: H16-O1-C2-C3 58°; O1-C2-C3-C4 -69°; C2-C3-C4-C5 -67°; C8-C9-C10-C11 107°; C9-C10-C11-C12 136°, 0.95
5: H16-O1-C2-C3 64°; O1-C2-C3-C4 -61°; C2-C3-C4-C5 -83°; C8-C9-C10-C11 -87°; C9-C10-C11-C12 -106°, 1.57